# Isomers of C18H29NO2, calculated (isolated molecules, 298.15 K, from a machine-learned potential, ±0.3 kcal/mol)

isomer: enthalpy above the lowest of these (kcal/mol)
O=C([C@@H]1CC[C@H]2NCC[C@@H]2C1)[C@@H]1CCC[C@@H]2CCC[C@@H]2O1: 0.0
O=C([C@@H]1CC[C@@H]2NCC[C@H]2C1)[C@@H]1CCC[C@@H]2CCC[C@@H]2O1: 1.7
O=C([C@@H]1CC[C@@H]2NCC[C@H]2C1)[C@@H]1CCC[C@H]2CCC[C@@H]2O1: 2.7
O=C([C@@H]1CC[C@@H]2NCC[C@@H]2C1)[C@@H]1CCC[C@H]2CCC[C@@H]2O1: 3.5